Calculated proton affinities (gas phase, 298.15 K, ±0.5 kcal/mol)

C=CC(N)CC(C=C)Cc1ccccc1:

ion formed: atom | proton affinity (kcal/mol)
C=CC([NH3+])CC(C=C)Cc1ccccc1: N | 230.7

CCCC=NCN(C)C:

CCCC=NC[NH+](C)C: N | 232.2
CCCC=[NH+]CN(C)C: N | 228.9

CCc1cccc([N+](=O)[O-])n1:

CCc1cccc([N+](=O)[O-])[nH+]1: N | 214.2

CCC(N)C(=O)NCOC:

CCC([NH3+])C(=O)NCOC: N | 222.3
CCC(N)C(=[OH+])NCOC: O | 221.4

C#Cc1nc(SC)cs1:

C#Cc1[nH+]c(SC)cs1: N | 219.1
C#Cc1nc([SH+]C)cs1: S | 198.8

C=C(C)CC(N)OC(C)=O:

C=C(C)CC([NH3+])OC(C)=O: N | 220.4

FC(F)(F)Oc1cnc[nH]1:

FC(F)(F)Oc1c[nH+]c[nH]1: N | 219.1
FC(F)(F)[OH+]c1cnc[nH]1: O | 153.2

CC(=O)NCC(C#N)C(=O)NCC=O:

CC(=[OH+])NCC(C#N)C(=O)NCC=O: O | 218.1
CC(=O)NCC(C#[NH+])C(=O)NCC=O: N | 193.0